Geometry (computed, gas phase, Å, at the energy minimum)

34
C10H12F3N5O3S
H -1.9987 -2.1848 -0.2523
H -3.7257 3.6343 -2.4420
C -0.5380 2.8441 1.1950
H 1.9981 2.3755 2.4745
F 1.8004 -2.3508 1.4584
C 1.2020 0.4327 -0.9455
H 1.9721 0.9668 -1.5087
H -0.8900 1.0793 -2.7659
H 0.6513 -0.1908 -1.6488
F 0.1260 -0.9866 1.4951
C 1.4919 1.5172 2.0331
O -1.9529 -5.0379 1.2406
C 0.2964 1.4200 -0.2818
C -1.6837 -3.1052 0.2124
N 0.3521 -2.2650 -0.3407
H 3.5307 -1.7598 -0.0870
N -1.3172 2.9123 0.1007
H 1.0502 -2.7046 -0.9324
F -0.8239 3.5892 2.2516
N -2.5533 -3.9032 0.6757
C -0.8192 2.0294 -0.8398
S 2.8214 0.5290 1.2907
N 2.9376 -1.2338 -0.7180
N -2.3897 2.3619 -2.7229
O -0.3476 -3.3451 0.2702
H 3.5270 -0.6054 -1.2481
O -3.0060 3.3232 -1.8901
H 1.0312 0.9452 2.8362
H -2.1228 3.4945 -0.0459
C 1.0434 -1.5358 0.6776
C 1.9522 -0.4754 0.0286
H -2.7161 -5.5293 1.5499
C 0.4801 1.9413 1.0240
C -1.3791 1.8176 -2.1444
SMILES: N[C@]1(C(F)(F)NO/C=N\O)Cc2c(/C=N\O)[nH]c(F)c2CS1

36
C11H23NSi
H -0.0122 2.1348 -3.1084
C -1.3686 0.3771 1.9277
H 1.6366 1.7006 -3.5565
H -1.3005 -1.7518 3.5589
C 0.3907 -1.9541 -0.9517
H 2.8747 -0.1299 0.0989
H -1.8499 0.4218 -0.7736
H 0.5748 -0.3516 1.2953
H 1.3515 2.9987 -2.3988
H 2.1844 -3.0030 -1.3375
C -2.2165 1.3611 1.1255
H 1.1568 -3.6358 0.0628
C 1.2924 -2.9133 -0.7298
H 3.4984 0.3566 -1.4763
H -1.6675 -2.9540 2.3039
H -3.2746 1.0931 1.1260
H -0.4853 -1.8949 -0.3126
C -0.0663 1.3703 0.0592
H 3.1515 1.5784 -0.2523
H -2.8135 -1.0250 1.7412
Si 1.0609 0.7831 -1.3215
C -1.2034 -1.9874 2.4910
H -1.8800 2.1834 -0.8827
N -1.8088 -0.9855 1.6264
H -0.4445 -0.7534 -2.5080
H -0.1418 -2.0829 2.2658
H 1.2428 -1.1851 -2.7559
C 2.8084 0.6334 -0.6773
C 1.0032 2.0177 -2.7264
C -1.5726 1.3439 -0.2594
H 0.2031 2.4169 0.2458
C 0.0663 0.6055 1.4077
H -1.4291 0.5750 3.0071
H -2.1221 2.3584 1.5605
C 0.5122 -0.8919 -1.9959
H 0.6482 1.1896 2.1206
SMILES: C=CC[Si](C)(C)[C@H]1CC[C@@H](NC)C1

38
C14H14N4O4S2
C 2.0694 -2.2719 2.1891
C -0.0379 -2.6911 0.5864
C 2.7350 0.4657 -0.6139
H 5.2946 -0.8065 -2.1831
H -1.7116 3.0392 -0.2385
H -1.0921 -0.7581 -2.7218
H 2.8597 -1.0338 -3.4026
N 1.6973 -3.5470 1.9892
C 4.3397 -0.4626 -1.8291
C -2.2346 2.6958 0.6550
H -3.8824 2.6789 -1.5835
H 0.9497 1.2654 -0.0568
O 2.1455 -0.0526 -1.7217
C -2.7448 0.4874 -0.3244
C -4.3626 2.3506 -0.6623
H 2.9240 -2.0805 2.8201
S 1.7948 0.4618 1.8362
H -3.8401 1.3674 1.1817
N 1.8741 1.0693 0.3055
H -2.6649 3.5671 1.1466
N -2.6529 -0.6947 0.1850
C 1.3647 -1.2449 1.5920
C 4.0717 0.2508 -0.6139
H 4.7596 0.5605 0.1508
H 0.3459 -4.7773 1.0401
O -2.1524 0.6095 -1.5498
C -1.6331 -0.6217 -1.8049
C -1.9303 -1.4195 -0.7570
C 3.1535 -0.6048 -2.4637
O 0.7002 1.1350 2.4461
O 3.1031 0.4804 2.3929
H -5.1572 1.6520 -0.9195
H -4.8108 3.2199 -0.1839
C 0.6535 -3.7520 1.2028
H -1.5125 2.2400 1.3318
S -1.3952 -3.0523 -0.4837
C -3.3423 1.7107 0.2754
N 0.3219 -1.4362 0.7873
SMILES: CC(C)c1nc(Sc2cncc(S(=O)(=O)Nc3ccco3)n2)co1

31
C7H18O4SSi
H -1.4998 0.0772 0.6152
H -0.5024 -3.6284 2.3065
C -0.9316 -2.6347 2.1707
H -1.8344 -2.7427 1.5680
H -0.0856 -2.0578 -1.0306
H 2.4931 -0.5482 1.9552
H -2.0613 3.0098 -2.1615
H -0.3090 3.2528 -1.9389
C 1.8188 -1.2822 2.3983
H 1.5969 -1.5898 -0.7591
O -1.2765 1.3904 -3.9594
C 0.8160 0.7514 -2.5778
Si 0.2917 -1.4911 1.3459
C -0.5716 0.1786 1.1826
H 0.9516 -0.1914 -3.1034
H -1.2257 -2.2641 3.1535
H 2.3629 -2.2232 2.4925
O -1.3882 2.5094 -0.3292
H 1.5662 -0.9413 3.4034
C -1.1619 2.6103 -1.6959
O 0.2936 1.1208 0.5221
H -0.5712 2.7146 1.4727
H 1.1417 0.6699 -1.5453
H 1.0467 -3.1905 -0.2758
H 0.5488 3.0560 0.1039
C -0.2409 2.4013 0.4810
H -0.8274 0.5679 2.1771
H 1.3196 1.5542 -3.1095
C 0.7544 -2.1409 -0.3398
O -1.5928 0.0007 -1.9150
S -0.9217 1.0609 -2.6073
SMILES: C[Si](C)(C)COCOCS(C)(=O)=O